## Tautomeric equilibria (computed, gas phase, 298.15 K, from a machine-learned potential, ±0.018 eV)

tautomer A: tautomer B; ΔH (A to B) (eV); ΔG (A to B) (eV)
O=CCOC(O)C(=O)O: O=CCOC(=O)C(O)O; 0.116; 0.044
O=CCOC(O)=C(O)O: O=CCOC(=O)C(O)O; -1.076; -1.116
O=C(O)C(O)OC=CO: O=CCOC(=O)C(O)O; -0.200; -0.219
OC=COC(O)=C(O)O: O=CCOC(=O)C(O)O; -1.505; -1.489